Electron affinities of radicals, computed (isolated molecules, 298.15 K, machine-learned potential, ±0.6 kcal/mol):

radical	anion	electron affinity (kcal/mol)
COC(CCc1ccccc1)=N[CH]C#N	COC(CCc1ccccc1)=N[CH-]C#N	37.6